Interaction energies of CCC(N)=O and benzonitrile (N#Cc1ccccc1), C···N (computed, isolated molecules, molecules kept rigid in the shapes that they have in contact, zero with the same shapes far apart, ±0.004 eV):

{"distance_angstrom": 2.90, "energy_ev": -0.216}
{"distance_angstrom": 3.10, "energy_ev": -0.291}
{"distance_angstrom": 3.30, "energy_ev": -0.309}
{"distance_angstrom": 3.50, "energy_ev": -0.297}
{"distance_angstrom": 3.70, "energy_ev": -0.271}
{"distance_angstrom": 4.00, "energy_ev": -0.226}
{"distance_angstrom": 4.30, "energy_ev": -0.183}
{"distance_angstrom": 4.80, "energy_ev": -0.127}
{"distance_angstrom": 5.30, "energy_ev": -0.090}
{"distance_angstrom": 6.30, "energy_ev": -0.048}
{"distance_angstrom": 7.30, "energy_ev": -0.029}
{"distance_angstrom": 9.30, "energy_ev": -0.012}